Conformers (computed, isolated molecules, atoms numbered as in the SMILES, hydrogens last, from a machine-learned potential, ±0.4 kJ/mol):

**CC#CC(=O)CCCl**

conformer: shape | ΔE (kJ/mol)
1: C3-C4-C6-C7 -180°; C4-C6-C7-Cl8 -180° | 0.00
2: C3-C4-C6-C7 -165°; C4-C6-C7-Cl8 74° | 2.72
3: C3-C4-C6-C7 -46°; C4-C6-C7-Cl8 -63° | 4.33

**O=C(NS)NC1CCC1**

1: O1-C2-N3-S4 175°; C2-N3-S4-H11 -82°; O1-C2-N5-C6 9°; C2-N5-C6-C7 100° | 0.00
2: O1-C2-N3-S4 176°; C2-N3-S4-H11 -83°; O1-C2-N5-C6 3°; C2-N5-C6-C7 52° | 2.68
3: O1-C2-N3-S4 171°; C2-N3-S4-H11 -78°; O1-C2-N5-C6 7°; C2-N5-C6-C7 -78° | 7.69
4: O1-C2-N3-S4 175°; C2-N3-S4-H11 -81°; O1-C2-N5-C6 8°; C2-N5-C6-C7 171° | 8.16
5: O1-C2-N3-S4 -135°; C2-N3-S4-H11 -118°; O1-C2-N5-C6 -152°; C2-N5-C6-C7 131° | 23.55

**c1cc([C@@H]2CC[C@@H](C3CC3)CC2)ccn1**

1: C2-C3-C4-C5 -118°; C6-C7-C8-C9 -154°; C3 on C4 equatorial; C8 on C7 equatorial | 0.00
2: C2-C3-C4-C5 -120°; C6-C7-C8-C9 80°; C3 on C4 equatorial; C8 on C7 equatorial | 7.04
3: C2-C3-C4-C5 55°; C6-C7-C8-C9 -85° | 29.91
4: C2-C3-C4-C5 -112°; C6-C7-C8-C9 -81° | 31.15

**CCO/C(=C/[C@H](C)c1nnn[nH]1)[C@H]1CC[C@@H](C=O)C1**

1: C1-C2-O3-C4 -175°; C2-O3-C4-C5 -7°; C4-C5-C6-C7 -141°; C5-C6-C8-N9 164°; O3-C4-C13-C14 -72° | 0.00
2: C1-C2-O3-C4 -176°; C2-O3-C4-C5 -6°; C4-C5-C6-C7 -132°; C5-C6-C8-N9 159°; O3-C4-C13-C14 -73° | 0.28
3: C1-C2-O3-C4 -178°; C2-O3-C4-C5 -2°; C4-C5-C6-C7 -150°; C5-C6-C8-N9 169°; O3-C4-C13-C14 -56° | 4.69
4: C1-C2-O3-C4 -180°; C2-O3-C4-C5 0°; C4-C5-C6-C7 -166°; C5-C6-C8-N9 -167°; O3-C4-C13-C14 -59° | 6.33
5: C1-C2-O3-C4 -78°; C2-O3-C4-C5 -5°; C4-C5-C6-C7 -171°; C5-C6-C8-N9 -162°; O3-C4-C13-C14 -60° | 8.59

**CCO/C(=C/[C@H](C)c1nnn[nH]1)[C@@H]1CC[C@H](C=O)C1**

1: C1-C2-O3-C4 -81°; C2-O3-C4-C5 0°; C4-C5-C6-C7 -122°; C5-C6-C8-N9 60°; O3-C4-C13-C14 -119°; hydrogen bond N12-H···O18 2.01 Å | 0.00
2: C1-C2-O3-C4 -180°; C2-O3-C4-C5 1°; C4-C5-C6-C7 -166°; C5-C6-C8-N9 -166°; O3-C4-C13-C14 67° | 0.04
3: C1-C2-O3-C4 -177°; C2-O3-C4-C5 -5°; C4-C5-C6-C7 -163°; C5-C6-C8-N9 -175°; O3-C4-C13-C14 55° | 3.18
4: C1-C2-O3-C4 -179°; C2-O3-C4-C5 -2°; C4-C5-C6-C7 -168°; C5-C6-C8-N9 -163°; O3-C4-C13-C14 60° | 6.32

**CCOCN(C)[C@H]1CC[C@H]2CC[C@H]3NCN(C)[C@H]3C[C@]2(C(F)F)N1**

1: C1-C2-O3-C4 -178°; C2-O3-C4-N5 -176°; O3-C4-N5-C6 67°; C4-N5-C7-C8 85°; C19-C20-C21-F22 78° | 0.00
2: C1-C2-O3-C4 75°; C2-O3-C4-N5 173°; O3-C4-N5-C6 -54°; C4-N5-C7-C8 -64°; C19-C20-C21-F22 -66° | 11.08
3: C1-C2-O3-C4 180°; C2-O3-C4-N5 114°; O3-C4-N5-C6 -54°; C4-N5-C7-C8 -60°; C19-C20-C21-F22 -65° | 12.76
4: C1-C2-O3-C4 -180°; C2-O3-C4-N5 -68°; O3-C4-N5-C6 154°; C4-N5-C7-C8 45°; C19-C20-C21-F22 -58° | 19.45
5: C1-C2-O3-C4 -78°; C2-O3-C4-N5 -171°; O3-C4-N5-C6 65°; C4-N5-C7-C8 87°; C19-C20-C21-F22 -169° | 21.69